Conformers of CN(c1nc2c([nH]1)CC[C@H]2CN)C1(/C=N\O)CCSCC1 (computed, isolated molecules, atoms numbered as in the SMILES, hydrogens last, machine-learned potential, ±0.4 kJ/mol)

{"conformer": "1", "shape": "C1-N2-C3-N4 -60°; C9-C10-C11-N12 62°; C10-C11-N12-H33 -172°; C1-N2-C13-C14 -65°; N2-C13-C14-N15 -43°; N2 on C13 equatorial; C14 on C13 axial", "energy_above_the_lowest_kj_per_mol": 0.00}
{"conformer": "2", "shape": "C1-N2-C3-N4 -42°; C9-C10-C11-N12 57°; C10-C11-N12-H33 54°; C1-N2-C13-C14 -168°; N2-C13-C14-N15 43°; N2 on C13 equatorial; C14 on C13 axial; hydrogen bond N7-H···O16 2.23 Å", "energy_above_the_lowest_kj_per_mol": 1.00}
{"conformer": "3", "shape": "C1-N2-C3-N4 73°; C9-C10-C11-N12 58°; C10-C11-N12-H33 57°; C1-N2-C13-C14 -65°; N2-C13-C14-N15 178°; N2 on C13 axial; C14 on C13 equatorial", "energy_above_the_lowest_kj_per_mol": 3.94}
{"conformer": "4", "shape": "C1-N2-C3-N4 -32°; C9-C10-C11-N12 57°; C10-C11-N12-H33 -85°; C1-N2-C13-C14 -163°; N2-C13-C14-N15 42°; N2 on C13 equatorial; C14 on C13 axial", "energy_above_the_lowest_kj_per_mol": 8.81}
{"conformer": "5", "shape": "C1-N2-C3-N4 -58°; C9-C10-C11-N12 52°; C10-C11-N12-H33 -86°; C1-N2-C13-C14 -63°; N2-C13-C14-N15 -63°; N2 on C13 equatorial; C14 on C13 axial", "energy_above_the_lowest_kj_per_mol": 14.25}